Tautomeric equilibria, computed (gas phase, 298.15 K, machine-learned potential, ±3 kJ/mol)

| tautomer A | tautomer B | ΔH (A to B) (kJ/mol) | ΔG (A to B) (kJ/mol) |
| --- | --- | --- | --- |
| C=Cc1cnccc1N | C=Cc1c[nH]ccc1=N | 61.3 | 60.6 |
| CC(C)C1CC(F)OC1=O | CC(C)C1=C(O)OC(F)C1 | 98.0 | 95.1 |
| NC(=O)c1ncccc1CO | N=C(O)c1ncccc1CO | 44.5 | 46.7 |
| CCOC1N(C)c2c(N)nc(NO)nc2C1(O)Cl | CCOC1N(C)c2c(N)nc(=NO)[nH]c2C1(O)Cl | 51.1 | 48.7 |
| CCOC1N(C)c2c(N)nc(NO)nc2C1(O)Cl | CCOC1N(C)c2c([nH]c(NO)nc2=N)C1(O)Cl | 57.7 | 57.8 |
| CCOC1N(C)c2c(N)nc(NO)nc2C1(O)Cl | CCOC1N(C)c2c(nc(NO)[nH]c2=N)C1(O)Cl | 50.8 | 51.0 |
| CCOC1N(C)c2c(N)nc(NO)nc2C1(O)Cl | CCOC1N(C)c2c(nc(=NO)[nH]c2N)C1(O)Cl | 56.4 | 55.5 |
| CCNC(=O)NC1CC1 | CCN=C(O)NC1CC1 | 77.5 | 76.0 |
| CCNC(=O)NC1CC1 | CCNC(O)=NC1CC1 | 68.5 | 68.7 |
| CS(=O)(=O)c1csc(N)n1 | CS(=O)(=O)c1csc(=N)[nH]1 | 52.0 | 51.8 |
| CC(=O)OC(NC(=O)c1ccccc1)C(C)=O | CC(=O)OC(N=C(O)c1ccccc1)=C(C)O | 81.9 | 84.2 |
| CC(=O)OC(NC(=O)c1ccccc1)C(C)=O | C=C(O)OC(N=C(O)c1ccccc1)C(C)=O | 149.3 | 156.5 |
| CC(=O)OC(NC(=O)c1ccccc1)C(C)=O | C=C(O)OC(N=C(O)c1ccccc1)C(=C)O | 207.4 | 214.7 |
| CC(=O)OC(NC(=O)c1ccccc1)C(C)=O | C=C(O)OC(NC(=O)c1ccccc1)C(=C)O | 146.3 | 153.7 |
| CC(=O)C1(CSc2ccccc2)CS1 | C=C(O)C1(CSc2ccccc2)CS1 | 58.6 | 60.4 |